Calculated reaction thermochemistry (isolated molecules, 298.15 K, from a machine-learned potential, ±3 kJ/mol):

reaction	type	heat of reaction (kJ/mol)	ΔG (kJ/mol)	log10 K
C#Cc1cc(Br)nc(Br)n1 + ClCl (chlorine) → C#Cc1nc(Br)nc(Br)c1Cl + Cl (hydrogen chloride)	chlorination of the aromatic ring	-103.5	-100.7	17.6
C#Cc1cc(Br)nc(Br)n1 + Cl (hydrogen chloride) → C#Cc1cc(Br)nc(Cl)n1 + Br (hydrogen bromide)	exchange of bromine for chlorine	0.8	0.8	-0.1
C#Cc1cc(Br)nc(Br)n1 + Cl (hydrogen chloride) → C#Cc1cc(Cl)nc(Br)n1 + Br (hydrogen bromide)	exchange of bromine for chlorine	1.9	2.0	-0.3
C#Cc1cc(Br)nc(Br)n1 + [H][H] (hydrogen) → C=Cc1cc(Br)nc(Br)n1	hydrogenation of the C#C bond to C=C	-193.4	-155.8	27.3
C#Cc1cc(Br)nc(Br)n1 + O[N+](=O)[O-] (nitric acid) → C#Cc1nc(Br)nc(Br)c1[N+](=O)[O-] + O (water)	nitration of the aromatic ring with nitric acid	-74.0	-68.9	12.1
C#Cc1cc(Br)nc(C(C)C)n1 + Cl (hydrogen chloride) → C#Cc1cc(Cl)nc(C(C)C)n1 + Br (hydrogen bromide)	exchange of bromine for chlorine	2.1	2.2	-0.4
C#Cc1cc(Br)nc(C(C)C)n1 + ClCl (chlorine) → C#Cc1cc(Br)nc(C(C)CCl)n1 + Cl (hydrogen chloride)	chlorination of a saturated carbon	-119.9	-116.2	20.4
C#Cc1cc(Br)nc(C(C)C)n1 + O[N+](=O)[O-] (nitric acid) → C#Cc1nc(C(C)C)nc(Br)c1[N+](=O)[O-] + O (water)	nitration of the aromatic ring with nitric acid	-79.4	-74.2	13.0
C#Cc1cc(Br)nc(C(C)C)n1 + ClCl (chlorine) → C#Cc1cc(Br)nc(C(C)(C)Cl)n1 + Cl (hydrogen chloride)	chlorination of a saturated carbon	-123.4	-118.5	20.8
C#Cc1cc(Br)nc(C(C)C)n1 + [H][H] (hydrogen) → C=Cc1cc(Br)nc(C(C)C)n1	hydrogenation of the C#C bond to C=C	-190.2	-152.5	26.7
C#Cc1cc(Br)nc(C(C)C)n1 + C (methane) → C#Cc1cc(Br)nc(C)n1 + CCC (propane)	exchange of groups with methane	18.5	8.1	-1.4
C#Cc1cc(Br)nc(C(C)C)n1 + ClCl (chlorine) → C#Cc1nc(C(C)C)nc(Br)c1Cl + Cl (hydrogen chloride)	chlorination of the aromatic ring	-105.4	-102.5	18.0
C#Cc1cc(C#N)nc(Br)n1 + Cl (hydrogen chloride) → C#Cc1cc(C#N)nc(Cl)n1 + Br (hydrogen bromide)	exchange of bromine for chlorine	0.7	0.7	-0.1
C#Cc1cc(C#N)nc(Br)n1 + [H][H] (hydrogen) → C=Cc1cc(C#N)nc(Br)n1	hydrogenation of the C#C bond to C=C	-194.7	-157.1	27.5
C#Cc1cc(C#N)nc(Br)n1 + O (water) → C#Cc1cc(C(N)=O)nc(Br)n1	addition of water to the C≡N bond	-112.7	-64.6	11.3
C#Cc1cc(C#N)nc(Br)n1 + O[N+](=O)[O-] (nitric acid) → C#Cc1nc(Br)nc(C#N)c1[N+](=O)[O-] + O (water)	nitration of the aromatic ring with nitric acid	-66.5	-62.0	10.9
C#Cc1cc(C#N)nc(Br)n1 + ClCl (chlorine) → C#Cc1nc(Br)nc(C#N)c1Cl + Cl (hydrogen chloride)	chlorination of the aromatic ring	-103.8	-101.4	17.8
C#Cc1cc(C#N)nc(C#C)n1 + ClCl (chlorine) → C#Cc1nc(C#C)c(Cl)c(C#N)n1 + Cl (hydrogen chloride)	chlorination of the aromatic ring	-105.4	-102.9	18.0
C#Cc1cc(C#N)nc(C#C)n1 + [H][H] (hydrogen) → C#Cc1cc(C#N)nc(C=C)n1	hydrogenation of the C#C bond to C=C	-200.0	-162.2	28.4
C#Cc1cc(C#N)nc(C#C)n1 + C (methane) → C#C (acetylene) + C#Cc1cc(C#N)nc(C)n1	exchange of groups with methane	1.9	-0.7	0.1
C#Cc1cc(C#N)nc(C#C)n1 + [H][H] (hydrogen) → C#Cc1nc(C#N)cc(C=C)n1	hydrogenation of the C#C bond to C=C	-193.3	-155.6	27.3
C#Cc1cc(C#N)nc(C#C)n1 + O[N+](=O)[O-] (nitric acid) → C#Cc1nc(C#C)c([N+](=O)[O-])c(C#N)n1 + O (water)	nitration of the aromatic ring with nitric acid	-68.9	-64.4	11.3
C#Cc1cc(C#N)nc(C#C)n1 + O (water) → C#Cc1cc(C(N)=O)nc(C#C)n1	addition of water to the C≡N bond	-111.0	-62.8	11.0
C#Cc1cc(C#N)nc(C(F)(F)F)n1 + [H][H] (hydrogen) → C=Cc1cc(C#N)nc(C(F)(F)F)n1	hydrogenation of the C#C bond to C=C	-195.3	-157.6	27.6
C#Cc1cc(C#N)nc(C(F)(F)F)n1 + O (water) → C#Cc1cc(C(N)=O)nc(C(F)(F)F)n1	addition of water to the C≡N bond	-114.8	-66.6	11.7
C#Cc1cc(C#N)nc(C(F)(F)F)n1 + ClCl (chlorine) → C#Cc1nc(C(F)(F)F)nc(C#N)c1Cl + Cl (hydrogen chloride)	chlorination of the aromatic ring	-104.5	-102.1	17.9
C#Cc1cc(C#N)nc(C(F)(F)F)n1 + O[N+](=O)[O-] (nitric acid) → C#Cc1nc(C(F)(F)F)nc(C#N)c1[N+](=O)[O-] + O (water)	nitration of the aromatic ring with nitric acid	-65.1	-60.7	10.6
C#Cc1cc(C#N)nc(C(F)(F)F)n1 + C (methane) → C#Cc1cc(C#N)nc(C)n1 + FC(F)F (fluoroform)	exchange of groups with methane	-16.6	-27.0	4.7
C#Cc1cc(C(=O)OC)nc(SC)n1 + ClCl (chlorine) → C#Cc1nc(SC)nc(C(=O)OC)c1Cl + Cl (hydrogen chloride)	chlorination of the aromatic ring	-94.4	-92.7	16.2
C#Cc1cc(C(=O)OC)nc(SC)n1 + ClCl (chlorine) → C#Cc1cc(C(=O)OC)nc(SCCl)n1 + Cl (hydrogen chloride)	chlorination of a saturated carbon	-107.7	-103.5	18.1
C#Cc1cc(C(=O)OC)nc(SC)n1 + O (water) → C#Cc1cc(C(=O)O)nc(SC)n1 + CO (methanol)	hydrolysis of the C(=O)-O bond	10.1	5.8	-1.0
C#Cc1cc(C(=O)OC)nc(SC)n1 + O[N+](=O)[O-] (nitric acid) → C#Cc1nc(SC)nc(C(=O)OC)c1[N+](=O)[O-] + O (water)	nitration of the aromatic ring with nitric acid	-78.1	-72.0	12.6
C#Cc1cc(C(=O)OC)nc(SC)n1 + C (methane) → C#C (acetylene) + COC(=O)c1cc(C)nc(SC)n1	exchange of groups with methane	11.8	9.1	-1.6
C#Cc1cc(C(=O)OC)nc(SC)n1 + ClCl (chlorine) → C#Cc1cc(C(=O)OCCl)nc(SC)n1 + Cl (hydrogen chloride)	chlorination of a saturated carbon	-115.0	-111.0	19.4
C#Cc1cc(C(=O)OC)nc(SC)n1 + OO (hydrogen peroxide) → C#Cc1cc(C(=O)OC)nc(S(C)=O)n1 + O (water)	oxidation of the sulfur atom with hydrogen peroxide	-178.1	-172.6	30.2
C#Cc1cc(C(C)C)nc(CC)n1 + ClCl (chlorine) → C#Cc1nc(CC)nc(C(C)C)c1Cl + Cl (hydrogen chloride)	chlorination of the aromatic ring	-111.7	-108.9	19.1
C#Cc1cc(C(C)C)nc(CC)n1 + O[N+](=O)[O-] (nitric acid) → C#Cc1nc(CC)nc(C(C)C)c1[N+](=O)[O-] + O (water)	nitration of the aromatic ring with nitric acid	-93.8	-88.4	15.5
C#Cc1cc(C(C)C)nc(CC)n1 + ClCl (chlorine) → C#Cc1cc(C(C)CCl)nc(CC)n1 + Cl (hydrogen chloride)	chlorination of a saturated carbon	-120.6	-117.2	20.5
C#Cc1cc(C(C)C)nc(CC)n1 + [H][H] (hydrogen) → C=Cc1cc(C(C)C)nc(CC)n1	hydrogenation of the C#C bond to C=C	-187.4	-149.7	26.2
C#Cc1cc(C(C)C)nc(CC)n1 + ClCl (chlorine) → C#Cc1cc(C(C)(C)Cl)nc(CC)n1 + Cl (hydrogen chloride)	chlorination of a saturated carbon	-129.3	-124.2	21.8
C#Cc1cc(C=C)nc(N(C)C)n1 + ClCl (chlorine) → C#Cc1nc(N(C)C)nc(C=C)c1Cl + Cl (hydrogen chloride)	chlorination of the aromatic ring	-109.0	-106.2	18.6
C#Cc1cc(C=C)nc(N(C)C)n1 + ClCl (chlorine) → C#Cc1cc(C=C)nc(N(C)CCl)n1 + Cl (hydrogen chloride)	chlorination of a saturated carbon	-134.5	-127.8	22.4
C#Cc1cc(C=C)nc(N(C)C)n1 + [H][H] (hydrogen) → C#Cc1cc(CC)nc(N(C)C)n1	hydrogenation of the C=C bond	-120.3	-85.0	14.9
C#Cc1cc(C=C)nc(N(C)C)n1 + O (water) → C#Cc1cc(CCO)nc(N(C)C)n1	addition of water to the C=C bond	-40.0	9.4	-1.6
C#Cc1cc(C=C)nc(N(C)C)n1 + C=CC=C (1,3-butadiene) → C#Cc1cc(C2CC=CCC2)nc(N(C)C)n1	Diels-Alder reaction with 1,3-butadiene	-160.9	-99.2	17.4
C#Cc1cc(C=C)nc(N(C)C)n1 + Cl (hydrogen chloride) → C#Cc1cc(C(C)Cl)nc(N(C)C)n1	addition of hydrogen chloride to the C=C bond	-58.2	-13.0	2.3
C#Cc1cc(C=C)nc(N(C)C)n1 + [H][H] (hydrogen) → C=Cc1cc(C=C)nc(N(C)C)n1	hydrogenation of the C#C bond to C=C	-186.3	-148.5	26.0
C#Cc1cc(C=O)nc(C)n1 + OO (hydrogen peroxide) → C#Cc1cc(C(=O)O)nc(C)n1 + O (water)	oxidation of the C(=O)-H group with hydrogen peroxide	-367.5	-360.2	63.1
C#Cc1cc(C=O)nc(C)n1 + ClCl (chlorine) → C#Cc1cc(C=O)nc(CCl)n1 + Cl (hydrogen chloride)	chlorination of a saturated carbon	-102.8	-98.4	17.2
C#Cc1cc(C=O)nc(C)n1 + C#N (hydrogen cyanide) → C#Cc1cc(C(O)C#N)nc(C)n1	addition of hydrogen cyanide to the carbonyl group	-54.4	-6.9	1.2
C#Cc1cc(C=O)nc(C)n1 + [H][H] (hydrogen) → C#Cc1cc(CO)nc(C)n1	hydrogenation of the C=O bond	-81.8	-45.5	8.0
C#Cc1cc(C=O)nc(C)n1 + O[N+](=O)[O-] (nitric acid) → C#Cc1nc(C)nc(C=O)c1[N+](=O)[O-] + O (water)	nitration of the aromatic ring with nitric acid	-75.8	-70.3	12.3
C#Cc1cc(C=O)nc(C)n1 + NO (hydroxylamine) → C#Cc1cc(C=NO)nc(C)n1 + O (water)	oxime formation	-62.1	-56.2	9.8
C#Cc1cc(C=O)nc(C)n1 + ClCl (chlorine) → C#Cc1nc(C)nc(C=O)c1Cl + Cl (hydrogen chloride)	chlorination of the aromatic ring	-95.6	-93.6	16.4
C#Cc1cc(C=O)nc(C)n1 + CN (methylamine) → C#Cc1cc(C=NC)nc(C)n1 + O (water)	imine formation with methylamine	-32.2	-26.7	4.7
C#Cc1cc(CC)nc(C(=O)O)n1 + C (methane) → C#Cc1cc(CC)nc(C)n1 + O=CO (formic acid)	exchange of groups with methane	11.6	-0.5	0.1
C#Cc1cc(CC)nc(C(=O)O)n1 + ClCl (chlorine) → C#Cc1cc(CCCl)nc(C(=O)O)n1 + Cl (hydrogen chloride)	chlorination of a saturated carbon	-119.4	-115.2	20.2
C#Cc1cc(CC)nc(C(=O)O)n1 + ClCl (chlorine) → C#Cc1nc(C(=O)O)nc(CC)c1Cl + Cl (hydrogen chloride)	chlorination of the aromatic ring	-111.8	-108.4	19.0
C#Cc1cc(CC)nc(C(=O)O)n1 + [H][H] (hydrogen) → C=Cc1cc(CC)nc(C(=O)O)n1	hydrogenation of the C#C bond to C=C	-190.5	-152.8	26.8
C#Cc1cc(CC)nc(C(=O)O)n1 + CO (methanol) → C#Cc1cc(CC)nc(C(=O)OC)n1 + O (water)	esterification with methanol	-10.1	-5.6	1.0
C#Cc1cc(CC)nc(C(=O)O)n1 → C#Cc1cc(CC)ncn1 + O=C=O (carbon dioxide)	loss of carbon dioxide	-32.6	-78.0	13.7
C#Cc1cc(CC)nc(C(=O)O)n1 + O[N+](=O)[O-] (nitric acid) → C#Cc1nc(C(=O)O)nc(CC)c1[N+](=O)[O-] + O (water)	nitration of the aromatic ring with nitric acid	-85.3	-79.8	14.0
C#Cc1cc(CN)nc(C(C)C)n1 + C (methane) → C#C (acetylene) + Cc1cc(CN)nc(C(C)C)n1	exchange of groups with methane	15.5	13.1	-2.3
C#Cc1cc(CN)nc(C(C)C)n1 + ClCl (chlorine) → C#Cc1nc(C(C)C)nc(CN)c1Cl + Cl (hydrogen chloride)	chlorination of the aromatic ring	-114.1	-112.1	19.6
C#Cc1cc(CN)nc(C(C)C)n1 + O[N+](=O)[O-] (nitric acid) → C#Cc1nc(C(C)C)nc(CN)c1[N+](=O)[O-] + O (water)	nitration of the aromatic ring with nitric acid	-94.2	-87.1	15.3
C#Cc1cc(CN)nc(C(C)C)n1 + C (methane) → C#Cc1cc(CN)nc(CC)n1 + CC (ethane)	exchange of groups with methane	17.8	12.8	-2.2
C#Cc1cc(CN)nc(C(C)C)n1 + ClCl (chlorine) → C#Cc1cc(CN)nc(C(C)CCl)n1 + Cl (hydrogen chloride)	chlorination of a saturated carbon	-121.3	-117.9	20.6
C#Cc1cc(CN)nc(C(C)C)n1 + [H][H] (hydrogen) → C=Cc1cc(CN)nc(C(C)C)n1	hydrogenation of the C#C bond to C=C	-186.6	-150.0	26.3
C#Cc1cc(CN)nc(C(C)C)n1 + ClCl (chlorine) → C#Cc1cc(C(N)Cl)nc(C(C)C)n1 + Cl (hydrogen chloride)	chlorination of a saturated carbon	-142.0	-137.7	24.1